# Computed electron affinities of radicals (isolated molecules, 298.15 K, machine-learned potential, ±2 kJ/mol)

| radical | anion | electron affinity (kJ/mol) |
| --- | --- | --- |
| C[Si](C)(C)N1C=C[N]C=C1 | C[Si](C)(C)N1C=C[N-]C=C1 | 52 |
| Clc1ccc(N2C=C[N]C=C2)cc1 | Clc1ccc(N2C=C[N-]C=C2)cc1 | 114 |